# Bond lengths and angles, calculated (gas phase, atoms numbered as in the SMILES, hydrogens last)

## CP(C)/N=C/C=C\C(=O)O

| bond | length (Å) |
| --- | --- |
| C1-P2 | 1.828 |
| P2-C3 | 1.835 |
| P2-N4 | 1.710 |
| N4=C5 | 1.281 |
| C5-C6 | 1.459 |
| C6=C7 | 1.344 |
| C7-C8 | 1.476 |
| C8=O9 | 1.207 |
| C8-O10 | 1.350 |

| angle | value (degrees) |
| --- | --- |
| C1-P2-C3 | 99.6 |
| C1-P2-N4 | 97.6 |
| C3-P2-N4 | 104.7 |
| P2-N4-C5 | 122.6 |
| N4-C5-C6 | 118.3 |
| C5-C6-C7 | 127.1 |
| C6-C7-C8 | 125.0 |
| C7-C8-O9 | 127.5 |
| C7-C8-O10 | 110.4 |
| O9-C8-O10 | 122.1 |

## Cc1ccc(CC[C@@H](Cl)c2cccs2)cc1

| bond | length (Å) |
| --- | --- |
| C1-C2 | 1.503 |
| C2:C3 | 1.395 |
| C3:C4 | 1.389 |
| C4:C5 | 1.396 |
| C5-C6 | 1.506 |
| C6-C7 | 1.532 |
| C7-C8 | 1.522 |
| C8-Cl9 | 1.809 |
| C8-C10 | 1.488 |
| C10:C11 | 1.367 |
| C11:C12 | 1.422 |
| C12:C13 | 1.365 |
| C13:S14 | 1.712 |
| C5:C15 | 1.393 |
| C15:C16 | 1.392 |
| C16:C2 | 1.393 |
| S14:C10 | 1.721 |

| angle | value (degrees) |
| --- | --- |
| C1-C2-C3 | 120.9 |
| C1-C2-C16 | 121.1 |
| C3-C2-C16 | 118.0 |
| C2-C3-C4 | 121.0 |
| C3-C4-C5 | 121.0 |
| C4-C5-C6 | 120.8 |
| C4-C5-C15 | 118.0 |
| C6-C5-C15 | 121.2 |
| C5-C6-C7 | 113.1 |
| C6-C7-C8 | 112.2 |
| C7-C8-Cl9 | 108.4 |
| C7-C8-C10 | 114.4 |
| Cl9-C8-C10 | 110.4 |
| C8-C10-C11 | 126.7 |

## CC[C@@H]1[C@@H]([C@@H](CO)SC)C[C@]2(P(C)C)ONC[C@@H]12

| bond | length (Å) |
| --- | --- |
| C1-C2 | 1.521 |
| C2-C3 | 1.528 |
| C3-C4 | 1.573 |
| C4-C5 | 1.540 |
| C5-C6 | 1.528 |
| C6-O7 | 1.413 |
| C5-S8 | 1.823 |
| S8-C9 | 1.802 |
| C4-C10 | 1.572 |
| C10-C11 | 1.531 |
| C11-P12 | 1.896 |
| P12-C13 | 1.838 |
| P12-C14 | 1.841 |
| C11-O15 | 1.422 |
| O15-N16 | 1.494 |
| N16-C17 | 1.491 |
| C17-C18 | 1.506 |
| C18-C3 | 1.518 |
| C18-C11 | 1.511 |

| angle | value (degrees) |
| --- | --- |
| C1-C2-C3 | 116.2 |
| C2-C3-C4 | 113.9 |
| C2-C3-C18 | 110.4 |
| C4-C3-C18 | 100.6 |
| C3-C4-C5 | 117.6 |
| C3-C4-C10 | 106.4 |
| C5-C4-C10 | 108.6 |
| C4-C5-C6 | 110.4 |
| C4-C5-S8 | 114.4 |
| C6-C5-S8 | 109.2 |
| C5-C6-O7 | 112.3 |
| C5-S8-C9 | 98.3 |
| C4-C10-C11 | 102.9 |
| C10-C11-P12 | 108.6 |

## CN(CS)C(=O)CC(C)(C)C

| bond | length (Å) |
| --- | --- |
| C1-N2 | 1.450 |
| N2-C3 | 1.441 |
| C3-S4 | 1.823 |
| N2-C5 | 1.371 |
| C5=O6 | 1.225 |
| C5-C7 | 1.512 |
| C7-C8 | 1.545 |
| C8-C9 | 1.527 |
| C8-C10 | 1.528 |
| C8-C11 | 1.527 |

| angle | value (degrees) |
| --- | --- |
| C1-N2-C3 | 114.9 |
| C1-N2-C5 | 126.0 |
| C3-N2-C5 | 115.8 |
| N2-C3-S4 | 113.9 |
| N2-C5-O6 | 119.9 |
| N2-C5-C7 | 119.7 |
| O6-C5-C7 | 120.4 |
| C5-C7-C8 | 113.9 |
| C7-C8-C9 | 107.4 |
| C7-C8-C10 | 111.0 |
| C7-C8-C11 | 110.7 |
| C9-C8-C10 | 109.3 |
| C9-C8-C11 | 109.1 |
| C10-C8-C11 | 109.4 |